Calculated tautomers (gas phase, 298.15 K, ±0.6 kcal/mol):

tautomer A	tautomer B	ΔH (A to B) (kcal/mol)	ΔG (A to B) (kcal/mol)	B at equilibrium (%)
N#Cc1cccc(NC(O)=CCN)c1	N#Cc1cccc(NC(=O)CCN)c1	-21.3	-21.3	>99
N#Cc1cccc(N=C(O)CCN)c1	N#Cc1cccc(NC(=O)CCN)c1	-11.1	-11.4	>99